# Calculated enthalpies of isomers (gas phase, 298.15 K)

## C10H11FN2OS (±0.2 kcal/mol)

isomer                                enthalpy above the lowest of these (kcal/mol)
CC(=O)c1nncc2c1[C@@H](S)C[C@H](F)C2   0.0
CC(=O)c1nncc2c1[C@@H](S)C[C@@H](F)C2  0.5

## C15H26ClNO4S (±0.3 kcal/mol)

isomer                                                              enthalpy above the lowest of these (kcal/mol)
CC[C@@]1(S(C)(=O)=O)C[C@@H](Cl)[C@](N)(C(=O)O)CC[C@@H]2CCC[C@H]21   0.0
CC[C@@]1(S(C)(=O)=O)C[C@@H](Cl)[C@@](N)(C(=O)O)CC[C@H]2CCC[C@@H]21  0.1
CC[C@@]1(S(C)(=O)=O)C[C@@H](Cl)[C@@](N)(C(=O)O)CC[C@H]2CCC[C@H]21   3.5
CC[C@@]1(S(C)(=O)=O)C[C@@H](Cl)[C@](N)(C(=O)O)CC[C@@H]2CCC[C@@H]21  5.4

## C11H8F3N5O3 (±0.3 kcal/mol)

isomer                                       enthalpy above the lowest of these (kcal/mol)
C/C=C(\OC(=O)c1ccn[nH]1)c1cnnc(OC(F)(F)F)n1  0.0
C/C=C(/OC(=O)c1ccn[nH]1)c1cnnc(OC(F)(F)F)n1  2.6

## C20H24N2OS (±0.3 kcal/mol)

isomer                                              enthalpy above the lowest of these (kcal/mol)
O=C(N[C@@H]1CCC[C@H]2CSCC[C@@H]2C1)c1ccc2ccncc2c1   0.0
O=C(N[C@@H]1CCC[C@@H]2CSCC[C@@H]2C1)c1ccc2ccncc2c1  1.4
O=C(N[C@@H]1CCC[C@H]2CSCC[C@H]2C1)c1ccc2ccncc2c1    2.4
O=C(N[C@@H]1CCC[C@@H]2CSCC[C@H]2C1)c1ccc2ccncc2c1   4.0

## C10H13BrO3 (±0.6 kcal/mol)

isomer                       enthalpy above the lowest of these (kcal/mol)
COc1ccc(C[C@@](O)(Br)OC)cc1  0.0
COC(CBr)(OC)Oc1ccccc1        10.1
COc1ccc(COCOCBr)cc1          16.2

## C9H14S (±0.2 kcal/mol)

isomer            enthalpy above the lowest of these (kcal/mol)
C=CCS/C=C\C1CCC1  0.0
C=CCS/C=C/C1CCC1  0.1

## C8H14N2 (±0.2 kcal/mol)

isomer                     enthalpy above the lowest of these (kcal/mol)
CC#C[C@@H]1CNC[C@H](N)C1   0.0
CC#C[C@@H]1CNC[C@@H](N)C1  0.0

## C9H11F3N4O3 (±0.3 kcal/mol)

isomer                          enthalpy above the lowest of these (kcal/mol)
CONCNc1cc(/C=N/O)ncc1OC(F)(F)F  0.0
CONCNc1cc(/C=N\O)ncc1OC(F)(F)F  2.2